A molecule relaxed and distorted, computed positions (Å). Atoms in the order of the SMILES, hydrogens last

O=C(O)/C=C\S:

44.8 kcal/mol higher:
atom x y z
O1 1.008 -1.278 0.242
C2 0.486 -0.063 0.856
O3 0.952 0.119 1.988
C4 -0.384 0.671 0.171
C5 -0.927 0.547 -1.055
S6 -0.694 -0.672 -2.257
H7 1.579 -0.548 2.296
H8 -0.660 1.517 0.780
H9 -1.624 1.308 -1.380
H10 0.176 -1.401 -1.539

Relaxed:
atom x y z
O1 1.008 -1.278 0.242
C2 0.572 -0.266 0.753
O3 0.952 0.119 1.988
C4 -0.384 0.671 0.171
C5 -0.927 0.547 -1.055
S6 -0.694 -0.672 -2.257
H7 1.579 -0.548 2.296
H8 -0.660 1.517 0.780
H9 -1.624 1.308 -1.380
H10 0.176 -1.401 -1.539